**Computed bond strengths (isolated molecules, 298.15 K, some bonds left out, machine-learned potential, ±0.6 kcal/mol)**

**CCOCP(C)C1CC1Cl**

| bond | radicals formed | bond dissociation enthalpy (kcal/mol) |
| --- | --- | --- |
| C-C | methyl radical ([CH3]) + [CH2]OCP(C)C1CC1Cl | 88.0 |
| C-O | ethyl radical ([CH2]C) + CP(C[O])C1CC1Cl | 79.2 |
| C-O | CC[O] + [CH2]P(C)C1CC1Cl | 79.9 |
| C-P | [CH2]OCC + C[P]C1CC1Cl | 69.0 |
| C-P | CCOC[P]C1CC1Cl + methyl radical ([CH3]) | 76.3 |
| C-P | CCOC[P]C + ClC1[CH]C1 | 84.2 |
| C-Cl | CCOCP(C)C1[CH]C1 + chlorine atom ([Cl]) | 91.7 |
| C-H | [CH2]COCP(C)C1CC1Cl + hydrogen atom ([H]) | 102.7 |
| C-H | C[CH]OCP(C)C1CC1Cl + hydrogen atom ([H]) | 95.5 |
| C-H | CCO[CH]P(C)C1CC1Cl + hydrogen atom ([H]) | 91.6 |
| C-H | [CH2]P(COCC)C1CC1Cl + hydrogen atom ([H]) | 99.2 |
| C-H | CCOCP(C)[C]1CC1Cl + hydrogen atom ([H]) | 101.6 |
| C-H | CCOCP(C)C1[CH]C1Cl + hydrogen atom ([H]) | 107.9 |
| C-H | CCOCP(C)C1C[C]1Cl + hydrogen atom ([H]) | 104.8 |

**CCOCP(C)c1ccc(NCS)nc1**

| bond | radicals formed | bond dissociation enthalpy (kcal/mol) |
| --- | --- | --- |
| C-C | methyl radical ([CH3]) + [CH2]OCP(C)c1ccc(NCS)nc1 | 89.1 |
| C-O | ethyl radical ([CH2]C) + CP(C[O])c1ccc(NCS)nc1 | 78.2 |
| C-O | CC[O] + [CH2]P(C)c1ccc(NCS)nc1 | 77.7 |
| C-P | [CH2]OCC + C[P]c1ccc(NCS)nc1 | 62.8 |
| C-P | CCOC[P]c1ccc(NCS)nc1 + methyl radical ([CH3]) | 70.3 |
| C-P | CCOC[P]C + SCNc1cc[c]cn1 | 88.0 |
| C-N | CCOCP(C)c1cc[c]nc1 + [NH]CS | 101.6 |
| C-N | CCOCP(C)c1ccc([NH])nc1 + [CH2]S | 72.6 |
| C-S | [CH2]Nc1ccc(P(C)COCC)cn1 + sulfanyl radical ([SH]) | 66.4 |
| C-H | [CH2]COCP(C)c1ccc(NCS)nc1 + hydrogen atom ([H]) | 102.6 |
| C-H | C[CH]OCP(C)c1ccc(NCS)nc1 + hydrogen atom ([H]) | 95.4 |
| C-H | CCO[CH]P(C)c1ccc(NCS)nc1 + hydrogen atom ([H]) | 92.0 |
| C-H | [CH2]P(COCC)c1ccc(NCS)nc1 + hydrogen atom ([H]) | 97.0 |
| C-H | CCOCP(C)c1[c]cc(NCS)nc1 + hydrogen atom ([H]) | 112.1 |
| C-H | CCOCP(C)c1c[c]c(NCS)nc1 + hydrogen atom ([H]) | 112.8 |
| N-H | CCOCP(C)c1ccc([N]CS)nc1 + hydrogen atom ([H]) | 91.8 |
| C-H | CCOCP(C)c1ccc(N[CH]S)nc1 + hydrogen atom ([H]) | 88.6 |
| S-H | CCOCP(C)c1ccc(NC[S])nc1 + hydrogen atom ([H]) | 87.3 |
| C-H | CCOCP(C)c1[c]nc(NCS)cc1 + hydrogen atom ([H]) | 106.6 |

**CCOCP(C)c1nc[nH]n1**

| bond | radicals formed | bond dissociation enthalpy (kcal/mol) |
| --- | --- | --- |
| C-C | methyl radical ([CH3]) + [CH2]OCP(C)c1nc[nH]n1 | 87.3 |
| C-O | ethyl radical ([CH2]C) + CP(C[O])c1nc[nH]n1 | 79.2 |
| C-O | CC[O] + [CH2]P(C)c1nc[nH]n1 | 80.1 |
| C-P | [CH2]OCC + C[P]c1nc[nH]n1 | 65.7 |
| C-P | CCOC[P]c1nc[nH]n1 + methyl radical ([CH3]) | 73.4 |
| C-P | CCOC[P]C + [c]1nc[nH]n1 | 93.9 |
| C-H | [CH2]COCP(C)c1nc[nH]n1 + hydrogen atom ([H]) | 102.6 |
| C-H | C[CH]OCP(C)c1nc[nH]n1 + hydrogen atom ([H]) | 95.4 |
| C-H | CCO[CH]P(C)c1nc[nH]n1 + hydrogen atom ([H]) | 92.0 |
| C-H | [CH2]P(COCC)c1nc[nH]n1 + hydrogen atom ([H]) | 99.4 |
| C-H | CCOCP(C)c1n[c][nH]n1 + hydrogen atom ([H]) | 117.8 |
| N-H | CCOCP(C)C1=N[N]C=N1 + hydrogen atom ([H]) | 101.6 |

**CCOCS(=O)(=O)c1cc(F)ccc1C**

| bond | radicals formed | bond dissociation enthalpy (kcal/mol) |
| --- | --- | --- |
| C-C | methyl radical ([CH3]) + [CH2]OCS(=O)(=O)c1cc(F)ccc1C | 89.7 |
| C-O | ethyl radical ([CH2]C) + Cc1ccc(F)cc1S(=O)(=O)C[O] | 87.8 |
| C-O | CC[O] + [CH2]S(=O)(=O)c1cc(F)ccc1C | 86.3 |
| C-S | [CH2]OCC + Cc1ccc(F)cc1[S](=O)=O | 66.2 |
| C-S | CCOC[S](=O)=O + Cc1[c]cc(F)cc1 | 79.3 |
| C-F | CCOCS(=O)(=O)c1c[c]ccc1C + fluorine atom ([F]) | 126.2 |
| C-C | CCOCS(=O)(=O)c1[c]ccc(F)c1 + methyl radical ([CH3]) | 104.6 |
| C-H | [CH2]COCS(=O)(=O)c1cc(F)ccc1C + hydrogen atom ([H]) | 102.8 |
| C-H | C[CH]OCS(=O)(=O)c1cc(F)ccc1C + hydrogen atom ([H]) | 96.3 |
| C-H | CCO[CH]S(=O)(=O)c1cc(F)ccc1C + hydrogen atom ([H]) | 95.2 |
| C-H | CCOCS(=O)(=O)c1[c]c(F)ccc1C + hydrogen atom ([H]) | 117.0 |
| C-H | CCOCS(=O)(=O)c1cc(F)[c]cc1C + hydrogen atom ([H]) | 115.3 |
| C-H | CCOCS(=O)(=O)c1cc(F)c[c]c1C + hydrogen atom ([H]) | 113.1 |
| C-H | [CH2]c1ccc(F)cc1S(=O)(=O)COCC + hydrogen atom ([H]) | 89.7 |

**CCOC[Si](C)(C)N1CCCCc2cccnc21**

| bond | radicals formed | bond dissociation enthalpy (kcal/mol) |
| --- | --- | --- |
| C-C | methyl radical ([CH3]) + [CH2]OC[Si](C)(C)N1CCCCc2cccnc21 | 87.3 |
| C-O | ethyl radical ([CH2]C) + C[Si](C)(C[O])N1CCCCc2cccnc21 | 75.6 |
| C-O | CC[O] + [CH2][Si](C)(C)N1CCCCc2cccnc21 | 80.0 |
| C-Si | [CH2]OCC + C[Si](C)N1CCCCc2cccnc21 | 84.2 |
| C-Si | CCOC[Si](C)N1CCCCc2cccnc21 + methyl radical ([CH3]) | 93.3 |
| N-Si | CCOC[Si](C)C + c1cnc2c(c1)CCCC[N]2 | 102.5 |
| C-H | [CH2]COC[Si](C)(C)N1CCCCc2cccnc21 + hydrogen atom ([H]) | 102.4 |
| C-H | C[CH]OC[Si](C)(C)N1CCCCc2cccnc21 + hydrogen atom ([H]) | 94.9 |
| C-H | CCO[CH][Si](C)(C)N1CCCCc2cccnc21 + hydrogen atom ([H]) | 90.8 |
| C-H | [CH2][Si](C)(COCC)N1CCCCc2cccnc21 + hydrogen atom ([H]) | 101.2 |
| C-H | CCOC[Si](C)(C)N1[CH]CCCc2cccnc21 + hydrogen atom ([H]) | 89.9 |
| C-H | CCOC[Si](C)(C)N1C[CH]CCc2cccnc21 + hydrogen atom ([H]) | 100.1 |
| C-H | CCOC[Si](C)(C)N1CC[CH]Cc2cccnc21 + hydrogen atom ([H]) | 99.0 |
| C-H | CCOC[Si](C)(C)N1CCC[CH]c2cccnc21 + hydrogen atom ([H]) | 87.0 |
| C-H | CCOC[Si](C)(C)N1CCCCc2[c]ccnc21 + hydrogen atom ([H]) | 111.5 |
| C-H | CCOC[Si](C)(C)N1CCCCc2c[c]cnc21 + hydrogen atom ([H]) | 113.8 |
| C-H | CCOC[Si](C)(C)N1CCCCc2cc[c]nc21 + hydrogen atom ([H]) | 107.3 |

**CCOCc1c(C(C)=O)ccc(N)c1NO**

| bond | radicals formed | bond dissociation enthalpy (kcal/mol) |
| --- | --- | --- |
| C-C | methyl radical ([CH3]) + [CH2]OCc1c(C(C)=O)ccc(N)c1NO | 88.8 |
| C-O | ethyl radical ([CH2]C) + CC(=O)c1ccc(N)c(NO)c1C[O] | 85.4 |
| C-O | CC[O] + [CH2]c1c(C(C)=O)ccc(N)c1NO | 75.7 |
| C-C | [CH2]OCC + CC(=O)c1[c]c(NO)c(N)cc1 | 97.9 |
| C-C | CCOCc1[c]ccc(N)c1NO + acetyl radical (C[C]=O) | 97.7 |
| C-C | CCOCc1c([C]=O)ccc(N)c1NO + methyl radical ([CH3]) | 82.6 |
| C-N | CCOCc1c(NO)[c]ccc1C(C)=O + amino radical ([NH2]) | 105.9 |
| C-N | CCOCc1[c]c(N)ccc1C(C)=O + [NH]O | 84.8 |
| N-O | CCOCc1c(C(C)=O)ccc(N)c1[NH] + hydroxyl radical ([OH]) | 45.8 |
| C-H | [CH2]COCc1c(C(C)=O)ccc(N)c1NO + hydrogen atom ([H]) | 102.9 |
| C-H | C[CH]OCc1c(C(C)=O)ccc(N)c1NO + hydrogen atom ([H]) | 96.0 |
| C-H | CCO[CH]c1c(C(C)=O)ccc(N)c1NO + hydrogen atom ([H]) | 84.1 |
| C-H | [CH2]C(=O)c1ccc(N)c(NO)c1COCC + hydrogen atom ([H]) | 98.0 |
| C-H | CCOCc1c(C(C)=O)[c]cc(N)c1NO + hydrogen atom ([H]) | 111.1 |
| C-H | CCOCc1c(C(C)=O)c[c]c(N)c1NO + hydrogen atom ([H]) | 113.6 |
| N-H | CCOCc1c(C(C)=O)ccc([NH])c1NO + hydrogen atom ([H]) | 83.1 |
| N-H | CCOCc1c(C(C)=O)ccc(N)c1[N]O + hydrogen atom ([H]) | 77.5 |
| O-H | CCOCc1c(C(C)=O)ccc(N)c1N[O] + hydrogen atom ([H]) | 69.9 |

**CCOCc1coc(C(C)OC2(CNc3cn[nH]n3)CCOC2)n1**

| bond | radicals formed | bond dissociation enthalpy (kcal/mol) |
| --- | --- | --- |
| C-C | methyl radical ([CH3]) + [CH2]OCc1coc(C(C)OC2(CNc3cn[nH]n3)CCOC2)n1 | 86.9 |
| C-O | ethyl radical ([CH2]C) + CC(OC1(CNc2cn[nH]n2)CCOC1)c1nc(C[O])co1 | 85.3 |
| C-O | CC[O] + [CH2]c1coc(C(C)OC2(CNc3cn[nH]n3)CCOC2)n1 | 76.1 |
| C-C | [CH2]OCC + CC(OC1(CNc2cn[nH]n2)CCOC1)c1n[c]co1 | 105.8 |
| C-C | CCOCc1co[c]n1 + C[CH]OC1(CNc2cn[nH]n2)CCOC1 | 105.9 |
| C-C | CCOCc1coc([CH]OC2(CNc3cn[nH]n3)CCOC2)n1 + methyl radical ([CH3]) | 77.7 |
| C-O | C[CH]c1nc(COCC)co1 + [O]C1(CNc2cn[nH]n2)CCOC1 | 69.8 |
| C-O | CCOCc1coc(C(C)[O])n1 + c1n[nH]nc1NC[C]1CCOC1 | 88.9 |
| C-C | CCOCc1coc(C(C)O[C]2CCOC2)n1 + [CH2]Nc1cn[nH]n1 | 80.6 |
| C-N | [CH2]C1(OC(C)c2nc(COCC)co2)CCOC1 + [NH]c1cn[nH]n1 | 76.1 |
| C-N | CCOCc1coc(C(C)OC2(C[NH])CCOC2)n1 + [c]1cn[nH]n1 | 109.4 |
| C-H | [CH2]COCc1coc(C(C)OC2(CNc3cn[nH]n3)CCOC2)n1 + hydrogen atom ([H]) | 101.9 |
| C-H | C[CH]OCc1coc(C(C)OC2(CNc3cn[nH]n3)CCOC2)n1 + hydrogen atom ([H]) | 96.4 |
| C-H | CCO[CH]c1coc(C(C)OC2(CNc3cn[nH]n3)CCOC2)n1 + hydrogen atom ([H]) | 84.4 |
| C-H | CCOCc1[c]oc(C(C)OC2(CNc3cn[nH]n3)CCOC2)n1 + hydrogen atom ([H]) | 121.7 |
| C-H | CCOCc1coc([C](C)OC2(CNc3cn[nH]n3)CCOC2)n1 + hydrogen atom ([H]) | 84.6 |
| C-H | CCOCc1coc(C(C)OC2([CH]Nc3cn[nH]n3)CCOC2)n1 + hydrogen atom ([H]) | 89.0 |
| N-H | CCOCc1coc(C(C)OC2(C[N]c3cn[nH]n3)CCOC2)n1 + hydrogen atom ([H]) | 89.0 |
| C-H | CCOCc1coc(C(C)OC2(CNc3[c]n[nH]n3)CCOC2)n1 + hydrogen atom ([H]) | 118.7 |
| N-H | CCOCc1coc(C(C)OC2(CNC3=N[N]N=C3)CCOC2)n1 + hydrogen atom ([H]) | 89.1 |
| C-H | CCOCc1coc(C(C)OC2(CNc3cn[nH]n3)[CH]COC2)n1 + hydrogen atom ([H]) | 95.9 |
| C-H | CCOCc1coc(C(C)OC2(CNc3cn[nH]n3)C[CH]OC2)n1 + hydrogen atom ([H]) | 93.7 |
| C-H | CCOCc1coc(C(C)OC2(CNc3cn[nH]n3)[CH]OCC2)n1 + hydrogen atom ([H]) | 92.4 |

**CCOCc1ncco1**

| bond | radicals formed | bond dissociation enthalpy (kcal/mol) |
| --- | --- | --- |
| C-C | methyl radical ([CH3]) + [CH2]OCc1ncco1 | 88.0 |
| C-O | ethyl radical ([CH2]C) + [O]Cc1ncco1 | 87.2 |
| C-O | CC[O] + [CH2]c1ncco1 | 71.6 |
| C-C | [CH2]OCC + [c]1ncco1 | 107.1 |
| C-H | [CH2]COCc1ncco1 + hydrogen atom ([H]) | 102.6 |
| C-H | C[CH]OCc1ncco1 + hydrogen atom ([H]) | 95.6 |
| C-H | CCO[CH]c1ncco1 + hydrogen atom ([H]) | 84.5 |
| C-H | CCOCc1n[c]co1 + hydrogen atom ([H]) | 119.1 |
| C-H | CCOCc1nc[c]o1 + hydrogen atom ([H]) | 121.1 |